# Enthalpies of isomers (calculated, gas phase, 298.15 K)

## C10H10ClNO (±1 kJ/mol)

isomer: enthalpy above the lowest of these (kJ/mol)
C=C(Cl)CO/C=C\c1ccncc1: 0.0
C=C(Cl)CO/C=C/c1ccncc1: 1.8

## C6H8FN3S (±2 kJ/mol)

CNc1cc(SC)nc(F)n1: 0.0
CSc1cnc(F)c(NN)c1: 144.7

## C6H6ClNOS (±0.8 kJ/mol)

O/N=C(\Cl)Cc1cccs1: 0.0
O/N=C(/Cl)Cc1cccs1: 9.9

## C12H23NS (±1 kJ/mol)

CC[C@H]1CCC[C@H]2S[C@@H](N)CC[C@@H]2C1: 0.0
CC[C@H]1CCC[C@H]2S[C@H](N)CC[C@H]2C1: 4.0
CC[C@H]1CCC[C@@H]2S[C@H](N)CC[C@@H]2C1: 4.7
CC[C@H]1CCC[C@H]2S[C@H](N)CC[C@@H]2C1: 8.0

## C13H16ClN3O4S (±1.3 kJ/mol)

N#C[C@H]1C[C@H]([C@H](O/C=N\O)[C@@](N)(O)CCc2cocc2Cl)S1: 0.0
N#C[C@H]1C[C@H]([C@H](O/C=N\O)[C@](N)(O)CCc2cocc2Cl)S1: 3.7
N#C[C@H]1C[C@H]([C@H](O/C=N/O)[C@@](N)(O)CCc2cocc2Cl)S1: 5.6
N#C[C@H]1C[C@H]([C@@H](O/C=N/O)[C@@](N)(O)CCc2cocc2Cl)S1: 9.0

## C11H15NOS (±1 kJ/mol)

COc1ccc(CN(C)/C=C/S)cc1: 0.0
COc1ccc(CN(C)/C=C\S)cc1: 9.9